Conformers of CC(C)[C@](N)(O)C[S@](C)=O, calculated (isolated molecules, atoms numbered as in the SMILES, hydrogens last, from a machine-learned potential, ±0.004 eV)

conformer,shape,relative energy (eV)
1,C1-C2-C4-N5 58°; C2-C4-N5-H18 -61°; C2-C4-O6-H20 -75°; C2-C4-C7-S8 53°; C4-C7-S8-C9 164°; hydrogen bond O6-H···O10 1.91 Å,0.000
2,C1-C2-C4-N5 -55°; C2-C4-N5-H18 -49°; C2-C4-O6-H20 179°; C2-C4-C7-S8 -177°; C4-C7-S8-C9 93°; hydrogen bond N5-H···O10 2.23 Å; hydrogen bond O6-H···O10 1.97 Å,0.004
3,C1-C2-C4-N5 -68°; C2-C4-N5-H18 -56°; C2-C4-O6-H20 -86°; C2-C4-C7-S8 63°; C4-C7-S8-C9 162°; hydrogen bond O6-H···O10 1.88 Å,0.085
4,C1-C2-C4-N5 60°; C2-C4-N5-H18 48°; C2-C4-O6-H20 -164°; C2-C4-C7-S8 168°; C4-C7-S8-C9 79°; hydrogen bond O6-H···O10 1.79 Å,0.123
5,C1-C2-C4-N5 57°; C2-C4-N5-H18 -173°; C2-C4-O6-H20 -91°; C2-C4-C7-S8 71°; C4-C7-S8-C9 157°; hydrogen bond O6-H···O10 1.84 Å,0.143